Distorted molecules: computed positions (Å) and forces (meV/Å, ±9); atoms in the order of the SMILES, hydrogens last

## C#CC/C=N/C(=O)CO

Energy above the relaxed shape: 3347 meV

{"atoms": ["C", "C", "C", "C", "N", "C", "O", "C", "O", "H", "H", "H", "H", "H", "H", "H"],
 "positions": [[-0.322, 2.159, -3.27], [-0.814, 1.352, -2.592], [-1.424, 0.378, -1.562], [-0.467, -0.255, -0.765], [-0.639, -0.331, 0.456], [0.42, -1.048, 1.32], [0.723, -2.123, 0.993], [0.874, -0.293, 2.378], [1.821, -0.865, 3.305], [0.245, 2.566, -3.868], [-2.272, 0.851, -0.971], [-1.979, -0.446, -2.246], [0.572, -0.644, -1.267], [1.262, 0.902, 2.219], [0.087, -0.049, 3.177], [1.903, -1.796, 2.728]],
 "forces": [[-2706.0, -1371.0, 2618.0], [-3009.0, -4162.0, 4706.0], [-4071.0, 1251.0, -5028.0], [5256.0, -1814.0, -599.0], [836.0, -677.0, 4344.0], [-3905.0, 2521.0, -5088.0], [1607.0, -3620.0, -9.0], [1332.0, 6867.0, 7133.0], [239.0, -4474.0, -4278.0], [5001.0, 4374.0, -5651.0], [1327.0, -449.0, -644.0], [1199.0, 1587.0, 1460.0], [-2457.0, 762.0, 860.0], [-1056.0, -3348.0, -632.0], [-121.0, -263.0, -1963.0], [529.0, 2816.0, 2769.0]]}

## C=C(C)c1cc(NC(C)=O)n[nH]1

Energy above the relaxed shape: 7463 meV

{"atoms": ["C", "C", "C", "C", "C", "C", "N", "C", "C", "O", "N", "N", "H", "H", "H", "H", "H", "H", "H", "H", "H", "H", "H"],
 "positions": [[1.437, -2.859, -2.163], [0.424, -2.309, -1.305], [-0.748, -2.758, -1.31], [0.517, -1.002, -0.725], [-0.191, -0.235, -0.023], [0.405, 0.987, 0.23], [0.07, 2.04, 1.15], [-1.212, 2.259, 1.831], [-1.248, 3.62, 2.701], [-1.964, 1.431, 1.931], [1.708, 1.078, -0.478], [1.626, -0.118, -0.975], [2.193, -2.461, -2.223], [1.124, -3.772, -2.735], [-1.135, -2.886, -0.23], [-1.575, -2.238, -1.719], [-0.861, -3.681, -1.847], [-1.189, -0.445, 0.397], [0.859, 2.7, 1.385], [-1.927, 3.887, 2.086], [-0.267, 3.895, 2.421], [-1.292, 3.189, 3.847], [2.416, -0.293, -1.631]],
 "forces": [[-16634.0, -6349.0, 3255.0], [12973.0, 3713.0, -3941.0], [-12356.0, -6507.0, 2388.0], [7911.0, -210.0, -4147.0], [-7233.0, 3673.0, 5683.0], [3257.0, 3072.0, 163.0], [40.0, 943.0, -82.0], [8341.0, 4105.0, 856.0], [5133.0, -6662.0, 3858.0], [-6337.0, -5770.0, -109.0], [-5806.0, -134.0, 3301.0], [3273.0, -3806.0, -3506.0], [14063.0, 6792.0, -1392.0], [743.0, 1079.0, 699.0], [334.0, -300.0, -1254.0], [-474.0, 1600.0, -578.0], [73.0, -926.0, 203.0], [761.0, 8.0, -177.0], [-1468.0, -1218.0, -774.0], [-5450.0, 3867.0, -2539.0], [696.0, 1692.0, 470.0], [-605.0, 1763.0, -3158.0], [-1235.0, -422.0, 778.0]]}